Conformers of CC(=O)Nc1ccc2nc[nH]c2n1 (computed, gas phase, atoms numbered as in the SMILES, hydrogens last, ±0.004 eV):

conformer	shape	relative energy (eV)
1	C1-C2-N4-C5 178°; C2-N4-C5-C6 2°	0.000
2	C1-C2-N4-C5 0°; C2-N4-C5-C6 180°	0.132
3	C1-C2-N4-C5 0°; C2-N4-C5-C6 -1°	0.192
4	C1-C2-N4-C5 178°; C2-N4-C5-C6 -177°	0.302